Computed positions (Å) and forces (kJ/mol/Å, ±0.9), distorted molecules. Atoms in the order of the SMILES, hydrogens last

## CN(C)[C@@H](CC=O)CCCl

Energy above the relaxed shape: 56.4 kJ/mol

{"atoms": ["C", "N", "C", "C", "C", "C", "O", "C", "C", "Cl", "H", "H", "H", "H", "H", "H", "H", "H", "H", "H", "H", "H", "H", "H"],
 "positions": [[-1.911, -0.791, 0.26], [-1.116, 0.397, -0.096], [-1.583, 1.595, 0.615], [0.31, 0.172, 0.013], [0.828, -0.266, 1.365], [2.238, 0.016, 1.729], [2.996, 0.671, 0.981], [0.853, -0.692, -1.072], [0.554, -0.202, -2.417], [1.156, -1.28, -3.722], [-1.857, -0.985, 1.314], [-1.593, -1.653, -0.294], [-2.934, -0.593, 0.006], [-1.47, 1.462, 1.709], [-1.019, 2.431, 0.326], [-2.595, 1.74, 0.429], [0.762, 1.207, -0.142], [0.683, -1.341, 1.464], [0.203, 0.154, 2.225], [2.604, -0.379, 2.621], [0.43, -1.742, -0.949], [1.939, -0.8, -1.016], [-0.582, -0.153, -2.608], [0.937, 0.777, -2.661]],
 "forces": [[36.6, 118.6, -30.4], [-59.7, -39.0, -13.0], [128.8, -219.2, 110.8], [113.4, 293.8, 12.6], [-136.4, -27.0, 168.3], [108.8, 221.0, -391.2], [-134.5, -123.8, 166.3], [31.5, -236.3, 37.2], [-290.4, 37.5, -204.4], [15.7, -7.1, 20.5], [-1.4, -34.3, 79.0], [22.7, -33.0, -21.9], [-56.5, 5.8, -11.7], [-5.9, 18.9, -12.8], [68.6, 106.2, -48.6], [-169.3, 28.1, -46.6], [-37.6, -102.1, 5.3], [3.0, -33.1, 17.1], [59.4, -34.5, -98.6], [60.9, -68.9, 175.8], [50.3, 103.9, -24.2], [-7.6, 6.7, 45.1], [171.3, -2.4, 41.0], [28.2, 20.4, 24.7]]}

Bond to hydrogen, length, relaxed length, force on H away from its neighbour:
C1–H11 1.073 1.099 83.7
C1–H12 1.073 1.088 44.6
C1–H13 1.072 1.089 57.7
C3–H14 1.108 1.101 -15.5
C3–H15 1.049 1.089 134.9
C3–H16 1.039 1.089 177.1
C4–H17 1.140 1.093 -108.3
C5–H18 1.089 1.094 33.8
C5–H19 1.143 1.096 -119.3
C6–H20 1.042 1.105 198.0
C8–H21 1.139 1.092 -117.1
C8–H22 1.093 1.091 -5.9
C9–H23 1.153 1.084 -175.7
C9–H24 1.079 1.087 22.9

## OC[C@@H](CC1CC1)c1ccncc1

Energy above the relaxed shape: 44.4 kJ/mol

{"atoms": ["O", "C", "C", "C", "C", "C", "C", "C", "C", "C", "N", "C", "C", "H", "H", "H", "H", "H", "H", "H", "H", "H", "H", "H", "H", "H", "H", "H"],
 "positions": [[-2.098, -1.165, -2.262], [-1.35, -1.643, -1.175], [-0.767, -0.512, -0.272], [-0.061, -1.168, 0.898], [0.394, -0.112, 1.923], [-0.609, 0.47, 2.903], [0.472, -0.494, 3.354], [0.085, 0.361, -1.046], [1.285, -0.015, -1.634], [2.006, 0.89, -2.351], [1.677, 2.145, -2.523], [0.555, 2.568, -1.963], [-0.285, 1.748, -1.246], [-1.523, -0.599, -2.754], [-0.48, -2.27, -1.575], [-1.969, -2.301, -0.574], [-1.667, -0.022, 0.113], [-0.724, -1.861, 1.45], [0.799, -1.776, 0.576], [1.14, 0.594, 1.599], [-0.565, 1.463, 3.174], [-1.608, 0.032, 2.876], [1.302, -0.064, 3.932], [0.281, -1.525, 3.683], [1.592, -1.058, -1.548], [2.962, 0.574, -2.809], [0.283, 3.587, -2.155], [-1.207, 2.15, -0.804]],
 "forces": [[-65.7, -32.4, 47.7], [172.4, -49.1, -36.8], [-172.8, -237.6, 24.7], [42.5, 47.8, 126.2], [-36.9, -44.0, -37.1], [-39.4, -293.9, -60.4], [97.9, 14.6, 104.1], [13.9, 341.8, -83.1], [-100.6, -150.5, 73.4], [183.7, -45.3, -76.0], [45.8, 96.9, -47.0], [-50.7, -14.2, -10.0], [-13.8, -154.0, 76.0], [35.8, 48.5, -51.3], [-87.7, 57.8, 56.7], [-20.7, 6.4, -6.7], [32.1, 43.6, -5.9], [3.5, 26.4, -41.9], [-16.3, 25.9, -0.9], [16.0, -0.2, -23.1], [22.2, 176.6, 49.0], [21.9, 26.5, -8.5], [-42.3, -12.0, -30.0], [-36.8, 57.5, -38.0], [19.0, 31.8, -6.3], [-60.9, 19.2, 21.4], [-3.2, 41.8, 4.5], [41.1, -29.9, -20.9]]}

Bond to hydrogen, length, relaxed length, force on H away from its neighbour:
O1–H14 0.945 0.960 77.5
C2–H15 1.145 1.095 -118.1
C2–H16 1.085 1.089 4.2
C3–H17 1.095 1.093 -9.0
C4–H18 1.107 1.093 -39.5
C4–H19 1.101 1.093 -26.8
C5–H20 1.077 1.081 17.9
C6–H21 1.030 1.079 184.1
C6–H22 1.091 1.081 -30.5
C7–H23 1.099 1.079 -52.4
C7–H24 1.099 1.081 -58.9
C9–H25 1.091 1.082 -25.6
C10–H26 1.106 1.082 -67.0
C12–H27 1.072 1.082 39.7
C13–H28 1.099 1.081 -53.8